**Conformers, computed (isolated molecules, atoms numbered as in the SMILES, hydrogens last, ±0.1 kcal/mol)**

COC(=O)c1ccn(/C=N\[C@]23O[C@H]2O[C@@H]3C#N)c1

| conformer | shape | ΔE (kcal/mol) |
| --- | --- | --- |
| 1 | C1-O2-C3-O4 0°; O2-C3-C5-C6 -179°; C7-N8-C9-N10 25°; C9-N10-C11-O12 -94° | 0.00 |
| 2 | C1-O2-C3-O4 0°; O2-C3-C5-C6 179°; C7-N8-C9-N10 19°; C9-N10-C11-O12 -86° | 0.02 |
| 3 | C1-O2-C3-O4 0°; O2-C3-C5-C6 0°; C7-N8-C9-N10 18°; C9-N10-C11-O12 121° | 1.68 |
| 4 | C1-O2-C3-O4 0°; O2-C3-C5-C6 179°; C7-N8-C9-N10 12°; C9-N10-C11-O12 128° | 1.69 |
| 5 | C1-O2-C3-O4 0°; O2-C3-C5-C6 -4°; C7-N8-C9-N10 -173°; C9-N10-C11-O12 134° | 1.88 |

FC(F)(F)[C@H]1CCCCO[C@H]1/C=N/c1cccnc1

| conformer | shape | ΔE (kcal/mol) |
| --- | --- | --- |
| 1 | F1-C2-C5-C6 48°; O10-C11-C12-N13 -139°; C12-N13-C14-C15 42° | 0.00 |
| 2 | F1-C2-C5-C6 -174°; O10-C11-C12-N13 -168°; C12-N13-C14-C15 43° | 0.46 |
| 3 | F1-C2-C5-C6 -56°; O10-C11-C12-N13 -123°; C12-N13-C14-C15 135° | 0.68 |
| 4 | F1-C2-C5-C6 -173°; O10-C11-C12-N13 -170°; C12-N13-C14-C15 135° | 0.83 |
| 5 | F1-C2-C5-C6 51°; O10-C11-C12-N13 -6°; C12-N13-C14-C15 136° | 3.36 |

FC(F)(F)[C@H]1CCCCO[C@@H]1/C=N/c1cccnc1

| conformer | shape | ΔE (kcal/mol) |
| --- | --- | --- |
| 1 | F1-C2-C5-C6 -55°; O10-C11-C12-N13 -110°; C12-N13-C14-C15 -136° | 0.00 |
| 2 | F1-C2-C5-C6 -173°; O10-C11-C12-N13 -110°; C12-N13-C14-C15 -45° | 0.22 |
| 3 | F1-C2-C5-C6 167°; O10-C11-C12-N13 -137°; C12-N13-C14-C15 -43° | 1.04 |
| 4 | F1-C2-C5-C6 180°; O10-C11-C12-N13 -118°; C12-N13-C14-C15 -46° | 1.36 |
| 5 | F1-C2-C5-C6 59°; O10-C11-C12-N13 -123°; C12-N13-C14-C15 136° | 2.93 |